## Calculated conformers (isolated molecules, atoms numbered as in the SMILES, hydrogens last, machine-learned potential, ±0.4 kJ/mol)

### NS(=O)(=O)[C@@]12CCNCC[C@@H]1N(COc1ccc3c(c1)CC3)CO2

conformer,shape,energy above the lowest (kJ/mol)
1,H25-N1-S2-O3 4°; N1-S2-C5-C6 167°; C11-N12-C13-O14 59°; N12-C13-O14-C15 -179°; C13-O14-C15-C16 0°,0.0
2,H25-N1-S2-O3 -179°; N1-S2-C5-C6 164°; C11-N12-C13-O14 60°; N12-C13-O14-C15 179°; C13-O14-C15-C16 2°,2.2
3,H25-N1-S2-O3 -145°; N1-S2-C5-C6 51°; C11-N12-C13-O14 64°; N12-C13-O14-C15 -91°; C13-O14-C15-C16 128°,4.7
4,H25-N1-S2-O3 -110°; N1-S2-C5-C6 161°; C11-N12-C13-O14 179°; N12-C13-O14-C15 79°; C13-O14-C15-C16 -12°,10.8
5,H25-N1-S2-O3 -2°; N1-S2-C5-C6 -67°; C11-N12-C13-O14 -68°; N12-C13-O14-C15 121°; C13-O14-C15-C16 36°,18.2

### NS(=O)(=O)[C@@]12CCNCC[C@H]1N(COc1ccc3c(c1)CC3)CO2

conformer,shape,energy above the lowest (kJ/mol)
1,H25-N1-S2-O3 165°; N1-S2-C5-C6 163°; C11-N12-C13-O14 -59°; N12-C13-O14-C15 95°; C13-O14-C15-C16 56°,0.0
2,H25-N1-S2-O3 -151°; N1-S2-C5-C6 63°; C11-N12-C13-O14 -62°; N12-C13-O14-C15 177°; C13-O14-C15-C16 -178°; hydrogen bond N8-H···O3 2.18 Å,2.3
3,H25-N1-S2-O3 115°; N1-S2-C5-C6 156°; C11-N12-C13-O14 -57°; N12-C13-O14-C15 -177°; C13-O14-C15-C16 -3°,4.2
4,H25-N1-S2-O3 -19°; N1-S2-C5-C6 60°; C11-N12-C13-O14 -66°; N12-C13-O14-C15 77°; C13-O14-C15-C16 -132°,4.4
5,H25-N1-S2-O3 -146°; N1-S2-C5-C6 57°; C11-N12-C13-O14 -59°; N12-C13-O14-C15 -180°; C13-O14-C15-C16 0°,8.2

### NS(=O)(=O)[C@@]12CCS[C@H]1CCO2

conformer,shape,energy above the lowest (kJ/mol)
1,H13-N1-S2-O3 -24°; N1-S2-C5-C6 75°,0.0
2,H13-N1-S2-O3 26°; N1-S2-C5-C6 -40°,5.3
3,H13-N1-S2-O3 -24°; N1-S2-C5-C6 -133°,12.0

### NS(=O)(=O)[C@@]12CSC[C@@H]1CCCC[C@@H]2Nc1ccccc1

conformer,shape,energy above the lowest (kJ/mol)
1,H22-N1-S2-O3 129°; N1-S2-C5-C6 58°; C13-C14-N15-C16 61°; C14-N15-C16-C17 25°,0.0
2,H22-N1-S2-O3 121°; N1-S2-C5-C6 -59°; C13-C14-N15-C16 62°; C14-N15-C16-C17 26°,0.2
3,H22-N1-S2-O3 18°; N1-S2-C5-C6 164°; C13-C14-N15-C16 89°; C14-N15-C16-C17 -21°; hydrogen bond N15-H···O3 2.00 Å,0.9
4,H22-N1-S2-O3 -16°; N1-S2-C5-C6 52°; C13-C14-N15-C16 91°; C14-N15-C16-C17 162°,4.6
5,H22-N1-S2-O3 5°; N1-S2-C5-C6 -69°; C13-C14-N15-C16 77°; C14-N15-C16-C17 171°; hydrogen bond N15-H···O3 2.01 Å,7.8